Bond strengths (computed, gas phase, 298.15 K, from a machine-learned potential, ±0.02 eV)

CC(=O)c1cnns1

bond: radicals formed | bond dissociation enthalpy (eV)
C-H: CC(=O)c1[c]nns1 + [H] | 5.035
C-C: C[C]=O + [c]1cnns1 | 4.410
C-H: [CH2]C(=O)c1cnns1 + [H] | 4.182
C-C: [CH3] + O=[C]c1cnns1 | 3.764

C=C(C)CC(=O)N=CCC

C-H: [CH]=C(C)CC(=O)N=CCC + [H] | 4.860
C-H: [CH2]CC=NC(=O)CC(=C)C + [H] | 4.418
C-C: C=[C]CC(=O)N=CCC + [CH3] | 4.360
C-H: C=C(C)CC(=O)N=[C]CC + [H] | 4.226
C-C: C=[C]C + [CH2]C(=O)N=CCC | 4.035
C-C: [CH]=NC(=O)CC(=C)C + [CH2]C | 3.998
C-H: [CH2]C(=C)CC(=O)N=CCC + [H] | 3.838
C-H: C=C(C)CC(=O)N=C[CH]C + [H] | 3.747
C-H: C=C(C)[CH]C(=O)N=CCC + [H] | 3.583
C-C: [CH2]C=NC(=O)CC(=C)C + [CH3] | 3.438
C-N: C=C(C)C[C]=O + CCC=[N] | 3.318
C-C: [CH2]C(=C)C + CCC=N[C]=O | 2.599